Geometry, calculated (isolated molecules, Å, at the energy minimum)

FC(F)(F)c1nccc(/C=N/C2CCCC2)n1, C11H12F3N3:

29
FC(F)(F)c1nccc(/C=N/C2CCCC2)n1
H -2.3946 2.7336 -0.2231
C 2.2341 0.6803 -0.2666
H -2.2150 -1.0912 0.0470
N 4.3538 -0.4034 -0.4297
H -4.6168 1.0363 0.9910
F 4.4159 -3.4146 0.8552
C 4.4713 -2.8303 -0.3460
H 1.6301 1.5736 -0.2406
C -3.2352 2.0435 -0.3166
C -2.7735 0.7536 -0.9892
C 0.1789 -0.7551 -0.0541
H -1.7287 1.1029 1.9325
H -3.6427 0.1696 -1.2969
C 3.6091 0.7109 -0.3928
C -2.5479 0.5719 1.4476
C -3.6597 1.5562 1.0660
C -2.0228 -0.0152 0.1136
F 5.7463 -2.6327 -0.6452
H -2.1453 0.9094 -1.8643
C 3.6758 -1.5345 -0.3352
H 4.1472 1.6457 -0.4700
H -3.7746 2.3572 1.7939
N 2.3622 -1.6975 -0.2092
F 3.9670 -3.6872 -1.2339
H -0.1649 -1.7921 -0.0191
N -0.5967 0.2481 -0.0003
H -2.8817 -0.2103 2.1267
C 1.6377 -0.5770 -0.1775
H -4.0295 2.5485 -0.8634

Rotational constants (GHz): 1.376, 0.166, 0.158

FC(F)(F)c1nccc(/C=N\C2CCCC2)n1, C11H12F3N3:

29
FC(F)(F)c1nccc(/C=N\C2CCCC2)n1
F -2.6948 3.2283 0.8828
H 0.4102 -0.7498 1.6985
H 0.8071 0.3455 -0.4432
C 1.3777 -0.8836 1.2200
H 4.4123 0.0706 0.7155
C -0.5305 -1.6949 -1.3362
C -2.4864 1.0270 0.0798
H 1.6964 -1.9186 1.3600
C 3.3814 0.3508 0.5085
C 2.4493 0.0933 1.7208
H -2.8044 -1.3608 -2.7460
C 2.7946 -0.4766 -0.6438
N -3.5911 1.1401 -0.6491
H 2.9533 -0.0255 -1.6223
N 0.6966 -1.6983 -1.0042
C -2.7081 -0.6649 -1.9255
C -1.5909 -0.6833 -1.0943
N -1.4858 0.1745 -0.0688
C -2.3945 1.9871 1.2564
F -1.1788 2.0009 1.7894
H 1.9816 1.0230 2.0426
H -4.5820 0.3479 -2.2687
C 1.3187 -0.6067 -0.2821
C -3.6898 0.2780 -1.6612
H 2.9879 -0.3080 2.5769
H 3.3853 1.4099 0.2541
F -3.2571 1.6284 2.2114
H -0.8803 -2.5543 -1.9068
H 3.2221 -1.4801 -0.6644

Rotational constants (GHz): 0.680, 0.331, 0.244

c1cnnc(COc2ccc[nH]2)c1, C9H9N3O:

22
c1cnnc(COc2ccc[nH]2)c1
H -1.4468 1.4995 1.0919
C -0.3586 1.5423 1.0388
H -1.9431 -3.2575 0.1794
H 2.4563 0.6444 -2.5921
C -0.3742 -2.9601 1.6602
H 0.8069 1.8623 -4.0412
N -0.7730 2.1808 -1.2269
H -1.8185 -0.5586 -0.0925
H 0.9485 -1.7496 2.8213
H -0.1094 -3.9229 2.0559
C -1.2937 -2.5912 0.7187
O 0.2280 0.4782 1.7685
C 0.0667 1.5566 -0.4076
C -0.2730 -0.7408 1.4518
H -0.0203 2.4513 1.5319
C 1.5583 1.0718 -2.1710
C 1.2626 0.9750 -0.8325
H 1.9041 0.4682 -0.1268
C -1.2364 -1.1689 0.5746
N -0.4822 2.2861 -2.5245
N 0.2548 -1.8133 2.1011
C 0.6431 1.7466 -2.9791

Rotational constants (GHz): 1.797, 0.491, 0.466

OCCc1snnc1CC(F)(F)F, C6H7F3N2OS:

20
OCCc1snnc1CC(F)(F)F
N 0.6537 -2.1460 2.1798
H 0.3666 2.0238 1.0829
F 2.5236 2.6463 -0.1496
F 1.3176 1.2045 -1.2045
C -1.5247 -0.6294 -1.6352
H -1.1458 1.0906 -0.4283
H -2.4786 0.0811 0.1276
H -2.1124 -0.0231 -2.3281
F 3.0324 0.5537 -0.0770
C 2.0148 1.4120 -0.0732
H -0.5156 -0.7437 -2.0367
O -2.1406 -1.8923 -1.4279
C 0.5728 -0.1079 1.2941
H 1.7660 1.4843 2.0166
S -0.6948 -2.2263 1.1893
C 1.1446 1.2656 1.1512
N 1.2103 -0.9871 2.1254
C -0.5409 -0.6195 0.6705
C -1.4689 0.0608 -0.2851
H -1.9802 -2.4474 -2.1918

Rotational constants (GHz): 1.042, 0.519, 0.390